# Molecules in contact, computed (gas phase, best geometry found, against the relaxed molecules far apart, ±0.4 kJ/mol)

pair: energy gained on contact (kJ/mol) | closest contact
Br[C@@H]1CSCS1 with S: 16.6 | H···H 2.61 Å
O=CC(=O)CO with CBr: 20.8 | O···H 2.64 Å
C=C(C)[SiH2]CCl with c1ccccc1: 19.3 | H···H 2.66 Å
Oc1ccccn1 with OCCO: 56.6 | H···O 1.75 Å
Cl with c1ccncc1: 38.5 | H···N 1.71 Å
C/N=N/CO with COC: 15.7 | H···O 2.53 Å
OC/C=C/P with Cc1ccccc1: 23.9 | H···H 2.37 Å
CCF with COC=O: 15.4 | F···H 2.52 Å

14
Br[C@@H]1CSCS1 and S, energy gained on contact 16.6 kJ/mol
Br 0.372 2.910 -1.090
C -0.589 1.376 -0.332
C 0.106 0.892 0.926
S 1.533 -0.132 0.462
C 1.032 -0.446 -1.259
S -0.697 0.006 -1.469
H -1.593 1.738 -0.131
H 0.462 1.727 1.525
H -0.596 0.291 1.504
H 1.133 -1.506 -1.481
H 1.653 0.141 -1.931
S -1.247 -2.700 1.491
H -1.581 -2.051 0.368
H 0.012 -2.246 1.417

15
O=CC(=O)CO and CBr, energy gained on contact 20.8 kJ/mol
O -2.239 1.210 1.556
C -1.838 1.190 0.420
C -0.359 1.081 0.098
O 0.026 1.270 -1.036
C 0.594 0.785 1.222
O 1.896 0.593 0.738
H -2.493 1.278 -0.460
H 0.253 -0.109 1.746
H 0.538 1.616 1.934
H 1.914 0.965 -0.151
C 0.508 -1.959 -1.314
Br -1.147 -2.135 -0.315
H 1.291 -1.722 -0.605
H 0.370 -1.156 -2.027
H 0.685 -2.906 -1.808